Bond lengths and angles (computed, gas phase, atoms numbered as in the SMILES, hydrogens last):

C#CCOC(=O)OCC(C)=O:

bond: length (Å)
C1#C2: 1.204
C2-C3: 1.460
C3-O4: 1.435
O4-C5: 1.334
C5=O6: 1.201
C5-O7: 1.332
O7-C8: 1.429
C8-C9: 1.523
C9-C10: 1.501
C9=O11: 1.209

angle: value (degrees)
C1-C2-C3: 179.4
C2-C3-O4: 111.4
C3-O4-C5: 113.9
O4-C5-O6: 126.2
O4-C5-O7: 107.8
O6-C5-O7: 126.0
C5-O7-C8: 114.2
O7-C8-C9: 114.2
C8-C9-C10: 119.0
C8-C9-O11: 117.6
C10-C9-O11: 123.4

C#CCOC(=O)OCC=O:

bond: length (Å)
C1#C2: 1.204
C2-C3: 1.459
C3-O4: 1.436
O4-C5: 1.332
C5=O6: 1.202
C5-O7: 1.335
O7-C8: 1.428
C8-C9: 1.513
C9=O10: 1.202

angle: value (degrees)
C1-C2-C3: 179.6
C2-C3-O4: 111.6
C3-O4-C5: 114.0
O4-C5-O6: 126.5
O4-C5-O7: 108.0
O6-C5-O7: 125.5
C5-O7-C8: 113.3
O7-C8-C9: 111.7
C8-C9-O10: 121.9

C#CCOC(=O)OCCN:

bond: length (Å)
C1#C2: 1.204
C2-C3: 1.460
C3-O4: 1.433
O4-C5: 1.340
C5=O6: 1.201
C5-O7: 1.328
O7-C8: 1.442
C8-C9: 1.505
C9-N10: 1.458

angle: value (degrees)
C1-C2-C3: 179.3
C2-C3-O4: 111.8
C3-O4-C5: 114.1
O4-C5-O6: 125.9
O4-C5-O7: 107.7
O6-C5-O7: 126.4
C5-O7-C8: 114.4
O7-C8-C9: 106.3
C8-C9-N10: 109.9

C#CCOC(=O)OCCO:

bond: length (Å)
C1#C2: 1.204
C2-C3: 1.459
C3-O4: 1.434
O4-C5: 1.338
C5=O6: 1.200
C5-O7: 1.331
O7-C8: 1.440
C8-C9: 1.505
C9-O10: 1.412

angle: value (degrees)
C1-C2-C3: 179.4
C2-C3-O4: 111.7
C3-O4-C5: 114.0
O4-C5-O6: 126.1
O4-C5-O7: 107.7
O6-C5-O7: 126.2
C5-O7-C8: 114.4
O7-C8-C9: 105.9
C8-C9-O10: 112.0